**Geometry, computed (gas phase, Å, at the energy minimum)**

CC[C@@H](CCO)[C@@H]1C[C@@H]1C#CS(C)(=O)=O, C11H18O3S

33
CC[C@@H](CCO)[C@@H]1C[C@@H]1C#CS(C)(=O)=O C11H18O3S
H -3.016 -0.068 2.353
H -1.875 2.909 1.379
H -0.840 1.014 2.576
C -0.616 -0.383 0.899
H 0.440 -0.667 0.905
H -2.183 -0.432 -0.597
H 0.570 2.814 1.793
C -1.357 -1.366 1.818
O 3.543 2.093 -2.810
H -0.719 0.358 -1.139
O 0.786 -1.764 -1.445
H -1.220 -2.382 1.445
H -0.850 -2.635 -0.654
C 1.066 1.909 -0.063
H 0.989 -1.134 -2.147
C -1.092 -0.483 -0.552
H 3.131 -0.901 -1.038
C 3.765 -0.141 -1.488
C -2.845 -1.080 1.986
H 4.386 -0.565 -2.275
H -0.875 -1.340 2.798
C 0.180 2.156 1.031
H -1.653 2.057 -0.217
S 2.735 1.045 -2.279
H 4.377 0.368 -0.749
H -3.387 -1.186 1.048
C -1.319 2.188 0.800
O 1.831 0.339 -3.145
C -0.714 1.015 1.501
C -0.619 -1.752 -1.248
C 1.809 1.643 -0.981
H -1.137 -1.858 -2.205
H -3.290 -1.771 2.700

Rotational constants (GHz): 0.922, 0.323, 0.268

CC[C@@H](CCO)[C@H]1C[C@H]1C#CS(C)(=O)=O, C11H18O3S

33
CC[C@@H](CCO)[C@H]1C[C@H]1C#CS(C)(=O)=O C11H18O3S
C 1.014 0.583 1.067
H -1.021 -1.137 4.206
H -1.180 -2.458 -0.667
C 0.568 -1.813 0.511
C 0.569 -0.027 -2.588
H 1.692 0.549 0.210
H 1.260 2.702 1.345
H 0.301 -1.897 3.333
H 0.313 2.506 -0.704
C -0.290 -0.985 3.413
C -1.414 1.713 -3.108
O -0.301 2.359 0.026
H -0.236 2.069 2.018
H 1.248 -2.244 1.235
C 0.984 -2.043 -0.934
O 0.591 1.359 -4.741
H -0.084 -3.834 -0.176
C -0.987 -0.648 2.101
H -0.685 -0.179 0.051
H -1.611 1.733 -2.038
H 1.878 -2.623 -1.109
H -1.949 0.913 -3.611
H 0.376 -0.184 3.733
S 0.312 1.478 -3.348
C -0.059 -0.492 0.891
C 0.448 1.991 1.173
O 1.004 2.469 -2.572
H -1.713 -1.430 1.868
C 0.761 -0.979 -1.865
C -0.202 -2.773 -0.333
H -1.645 2.676 -3.561
H -1.563 0.271 2.224
H 1.621 0.374 1.953

Rotational constants (GHz): 0.867, 0.336, 0.273